## Bonds broken and formed, computed (gas phase, 298.15 K, bond dissociation enthalpies in kJ/mol, from a machine-learned potential, ±2 kJ/mol)

CC(=O)SCC(F)(F)F + N → NCC(=O)SCC(F)(F)F + [H][H]; broken C-H in CC(=O)SCC(F)(F)F 407.5, N-H in N 448.6; formed C-N in NCC(=O)SCC(F)(F)F 339.8, H-H in [H][H] 435.4; ΔH 856.1 - 775.2 = 80.9 kJ/mol